**Computed acidities (isolated molecules, 298.15 K, machine-learned potential, ±2 kJ/mol)**

**CSCCc1cccc(N)c1**

ion formed: atom; deprotonation enthalpy (kJ/mol)
- CSCCc1cccc([NH-])c1: N; 1521

**O=C(O)c1ccc(Cc2ccccc2)o1**

- O=C([O-])c1ccc(Cc2ccccc2)o1: O; 1419

**CC(=O)ON1CCN(Cl)CC1**

- [CH2-]C(=O)ON1CCN(Cl)CC1: C; 1529